Deprotonation enthalpies (calculated, gas phase, 298.15 K, from a machine-learned potential, ±2 kJ/mol):

CS(=O)(=O)C1CN(S(C)(=O)=O)CCO1

ion formed: atom | deprotonation enthalpy (kJ/mol)
CS(=O)(=O)[C-]1CN(S(C)(=O)=O)CCO1: C | 1497
[CH2-]S(=O)(=O)N1CCOC(S(C)(=O)=O)C1: C | 1497
[CH2-]S(=O)(=O)C1CN(S(C)(=O)=O)CCO1: C | 1508

CS(=O)(=O)C1CN([N+](=O)[O-])CCO1

CS(=O)(=O)[C-]1CN([N+](=O)[O-])CCO1: C | 1485
[CH2-]S(=O)(=O)C1CN([N+](=O)[O-])CCO1: C | 1486

CS(=O)(=O)C1CNCCO1

[CH2-]S(=O)(=O)C1CNCCO1: C | 1527
CS(=O)(=O)[C-]1CNCCO1: C | 1543
CS(=O)(=O)C1C[N-]CCO1: N | 1562

CS(=O)(=O)N1CCOC(Br)C1

[CH2-]S(=O)(=O)N1CCOC(Br)C1: C | 1491

CS(=O)(=O)N1CCOC(C(=O)O)C1

CS(=O)(=O)N1CCOC(C(=O)[O-])C1: O | 1397
CS(=O)(=O)N1CCO[C-](C(=O)O)C1: C | 1472
[CH2-]S(=O)(=O)N1CCOC(C(=O)O)C1: C | 1491

CS(=O)(=O)N1CCOC(C(F)(F)F)C1

[CH2-]S(=O)(=O)N1CCOC(C(F)(F)F)C1: C | 1498

CS(=O)(=O)N1CCOC(C=O)C1

CS(=O)(=O)N1CCO[C-](C=O)C1: C | 1476
[CH2-]S(=O)(=O)N1CCOC(C=O)C1: C | 1503

CS(=O)(=O)N1CCOC(CN)C1

[CH2-]S(=O)(=O)N1CCOC(CN)C1: C | 1514
CS(=O)(=O)N1CCOC(C[NH-])C1: N | 1615